# Electron affinities of radicals (calculated, gas phase, 298.15 K, from a machine-learned potential, ±0.4 kcal/mol)

radical: anion, electron affinity (kcal/mol)
- [O]Cc1nnno1: [O-]Cc1nnno1, 66.5